**Geometry and vibrations (calculated, gas phase, Å, at the energy minimum)**

**O=C(Nc1nsc(CSc2ccccc2)n1)n1nccn1, C12H10N6OS2**

Frequencies (harmonic, cm-1): 9, 17, 25, 43, 53, 60, 79, 102, 112, 167, 209, 230, 249, 291, 296, 318, 341, 401, 411, 419, 499, 516, 560, 623, 635, 642, 664, 665, 668, 704, 711, 733, 739, 746, 752, 762, 832, 853, 859, 891, 906, 932, 942, 973, 981, 992, 1010, 1017, 1044, 1044, 1079, 1093, 1118, 1123, 1174, 1180, 1196, 1205, 1250, 1264, 1286, 1307, 1309, 1312, 1343, 1376, 1445, 1458, 1474, 1492, 1513, 1519, 1574, 1586, 1623, 1632, 1862, 3075, 3139, 3183, 3189, 3196, 3203, 3211, 3272, 3287, 3591
Zero-point energy: 579.4 kJ/mol
Entropy at 298.15 K (vibrations below 60 cm^-1 counted as 60): 585.6 J/(mol K)
Rotational constants (GHz): 0.463, 0.157, 0.132

31
O=C(Nc1nsc(CSc2ccccc2)n1)n1nccn1 C12H10N6OS2
N 0.3265 -1.7411 0.6078
H -2.1059 2.6808 -2.5169
C 0.3552 2.9153 0.4554
C -0.0492 2.8896 -1.9203
C 3.5316 -3.3641 -0.9622
C -1.4115 2.7424 -1.6904
S -3.6199 2.4239 -0.0780
S -2.7066 -0.2273 2.1802
H 1.8937 3.0869 -1.0298
C -2.6877 -0.0976 0.4714
C -1.8913 2.6702 -0.3831
N 3.3922 -3.4039 1.2558
H 0.5195 -1.7675 -0.3821
C -0.8585 -1.1354 0.9875
O 1.2454 -2.3429 2.6361
H 1.0389 2.9821 1.2897
N -1.2622 -1.0239 2.2259
N -1.6136 -0.6393 -0.0417
C -1.0072 2.7629 0.6911
H -3.5273 0.3874 -1.3951
H -4.7153 0.3355 -0.0749
H 3.8432 -3.4800 -1.9842
H 0.3216 2.9412 -2.9341
C -3.7004 0.6201 -0.3474
C 4.1555 -3.7615 0.2332
C 0.8344 2.9734 -0.8484
N 2.3544 -2.8152 0.6747
C 1.2566 -2.2799 1.4465
N 2.3896 -2.7655 -0.6606
H 5.0873 -4.2723 0.3929
H -1.3892 2.7057 1.7007

**O=C(Nc1nsc(F)n1)[C@@H]1CCc2cncnc2C1, C11H10FN5OS**

Frequencies (harmonic, cm-1): 23, 35, 52, 74, 93, 140, 164, 193, 214, 254, 274, 295, 308, 354, 368, 413, 422, 456, 476, 528, 584, 589, 596, 614, 636, 659, 718, 741, 751, 760, 766, 778, 830, 880, 887, 908, 925, 959, 975, 1008, 1033, 1084, 1089, 1126, 1147, 1164, 1199, 1207, 1221, 1252, 1266, 1276, 1278, 1298, 1300, 1322, 1360, 1372, 1384, 1436, 1437, 1474, 1484, 1491, 1498, 1503, 1569, 1604, 1616, 1628, 1768, 3027, 3039, 3059, 3077, 3080, 3105, 3109, 3151, 3190, 3600
Zero-point energy: 562.4 kJ/mol
Entropy at 298.15 K (vibrations below 60 cm^-1 counted as 60): 525.7 J/(mol K)
Rotational constants (GHz): 0.788, 0.166, 0.146

29
O=C(Nc1nsc(F)n1)[C@@H]1CCc2cncnc2C1 C11H10FN5OS
C -0.1563 1.7712 -0.4777
H 0.6568 2.2547 -1.0176
C 0.4179 3.6913 2.5539
N -0.1364 -1.2885 -2.6527
H 0.7136 4.7070 2.7804
C -0.6863 -0.2361 1.6797
N 0.1847 2.8936 3.5975
N 0.9031 -3.3297 -3.0240
C -0.1717 1.6479 3.2897
C 0.5953 -2.3291 -2.1303
H 0.1788 -0.8876 1.8309
H -0.3720 0.9835 4.1235
C -0.0336 2.1168 0.9786
H 0.8229 -0.1518 -0.4859
C -0.2966 1.1862 1.9841
C -0.5224 -0.0552 -2.1291
C -1.1699 -0.3954 0.2461
H -0.4085 -1.4162 -3.6156
H -1.0812 2.2005 -0.8669
C 1.5779 -4.2091 -2.3707
O -1.1575 0.6877 -2.8439
H -2.1396 0.0902 0.1120
H -1.2872 -1.4526 0.0120
C -0.1609 0.2659 -0.7028
N 0.3264 3.3744 1.2671
F 2.0382 -5.3035 -2.9184
H -1.4544 -0.5631 2.3818
S 1.8327 -3.8345 -0.7203
N 0.9861 -2.4183 -0.8810